**Enthalpies of isomers (computed, isolated molecules, 298.15 K)**

C12H14FNO2 (±0.3 kcal/mol)

isomer: ΔH relative to the lowest isomer listed (kcal/mol)
- O=[N+]([O-])[C@@H]1CC[C@@H](c2ccc(F)cc2)CC1: 0.0
- O=[N+]([O-])[C@@H]1CC[C@H](c2ccc(F)cc2)CC1: 1.4

C7H9NO3 (±0.5 kcal/mol)

- C=CCCOC(=O)OCC#N: 0.0
- C#CCOC(=O)NCC(C)=O: 11.9

C9H18FNO2S (±0.2 kcal/mol)

- CC(C)(C)[C@H]1CO[C@@H](F)[C@H](NO)SC1: 0.0
- CC(C)(C)[C@H]1CO[C@H](F)[C@@H](NO)SC1: 1.4
- CC(C)(C)[C@H]1CO[C@@H](F)[C@@H](NO)SC1: 1.4
- CC(C)(C)[C@H]1CO[C@H](F)[C@H](NO)SC1: 4.2

C14H11ClS (±0.3 kcal/mol)

- C=C(/C=C/c1cccs1)c1ccc(Cl)cc1: 0.0
- C=C(/C=C\c1cccs1)c1ccc(Cl)cc1: 3.2

C8H15NO3S (±0.2 kcal/mol)

- C[C@H]1CC[C@@]2(S(C)(=O)=O)NCO[C@@H]12: 0.0
- C[C@H]1CC[C@]2(S(C)(=O)=O)NCO[C@H]12: 0.6
- C[C@H]1CC[C@@]2(S(C)(=O)=O)NCO[C@H]12: 17.8
- C[C@H]1CC[C@]2(S(C)(=O)=O)NCO[C@@H]12: 22.1

C13H13NO (±0.2 kcal/mol)

- N#Cc1ccc([C@H]2CCC=C[C@@H]2O)cc1: 0.0
- N#Cc1ccc([C@H]2CCC=C[C@H]2O)cc1: 0.5

C8H6N6 (±0.6 kcal/mol)

- N#Cc1cnc2cnnnc2c1CN: 0.0
- c1cncc(/N=N/c2cnncn2)c1: 14.5
- c1ncc(/N=N/c2ccnnc2)cn1: 15.2
- c1ccc(/N=N/c2nccnn2)nc1: 16.6
- c1cncc(/N=N/c2nccnn2)c1: 16.8

C4H5BrF2 (±0.17 kcal/mol)

- C/C(Br)=C/C(F)F: 0.0
- C/C(Br)=C\C(F)F: 1.4